**Conformers, calculated (gas phase, atoms numbered as in the SMILES, hydrogens last, machine-learned potential, ±0.4 kJ/mol)**

C#CC/C(=N\C[C@@H]1CO1)OC:

| conformer | shape | energy above the lowest (kJ/mol) |
| --- | --- | --- |
| 1 | C2-C3-C4-N5 78°; C4-N5-C6-C7 92°; N5-C6-C7-C8 18°; C3-C4-O10-C11 177° | 0.0 |
| 2 | C2-C3-C4-N5 -76°; C4-N5-C6-C7 -97°; N5-C6-C7-C8 150°; C3-C4-O10-C11 -179° | 1.1 |
| 3 | C2-C3-C4-N5 -78°; C4-N5-C6-C7 130°; N5-C6-C7-C8 -99°; C3-C4-O10-C11 -178° | 5.9 |

C#CC/C(=N/CC=C)OC:

| conformer | shape | energy above the lowest (kJ/mol) |
| --- | --- | --- |
| 1 | C2-C3-C4-N5 -111°; C4-N5-C6-C7 178°; N5-C6-C7-C8 0°; C3-C4-O9-C10 14° | 0.0 |
| 2 | C2-C3-C4-N5 112°; C4-N5-C6-C7 -173°; N5-C6-C7-C8 1°; C3-C4-O9-C10 -13° | 0.0 |
| 3 | C2-C3-C4-N5 110°; C4-N5-C6-C7 90°; N5-C6-C7-C8 -7°; C3-C4-O9-C10 -15° | 0.7 |
| 4 | C2-C3-C4-N5 -110°; C4-N5-C6-C7 -175°; N5-C6-C7-C8 131°; C3-C4-O9-C10 10° | 1.9 |